Calculated positions (Å) and forces (meV/Å, ±9), one bond to hydrogen stretched or pressed. Atoms in the order of the SMILES, hydrogens last

molecule	bond	relaxed length (Å)	length (Å)	force on H, away from its neighbour (meV/Å)	energy above the relaxed shape (meV)
CC#CCC(=O)OC(=O)CO	C1–H14	1.088	0.957	6482	374
COc1ccc(CC(=O)OOC(C)=O)cc1	C7–H23	1.089	1.416	-4505	997
O=C(CCF)OC(=O)Cc1ccc(Cl)cc1	C12–H24	1.079	1.296	-4241	559
CC(=O)CCC(=O)OOC(C)=O	C11–H20	1.085	0.956	6508	373
NC[C@@H]1N[C@H]1C(F)(F)F	N1–H10	1.009	1.212	-4817	601
[SiH3]CC[C@@H](Cl)[C@H]1CO1	C4–H16	1.089	1.416	-4352	970

CC#CCC(=O)OC(=O)CO

atom x y z Fx Fy Fz
C1 2.775 -0.674 -0.599 -5482 -1524 -2356
C2 1.726 -0.495 0.401 -127 -23 -6
C3 0.863 -0.341 1.228 34 -9 -31
C4 -0.225 -0.149 2.180 -16 21 39
C5 -1.570 -0.630 1.673 8 5 -8
O6 -2.400 -1.152 2.343 -7 -3 9
O7 -1.788 -0.521 0.299 8 13 4
C8 -1.389 0.599 -0.352 -18 -34 -32
O9 -1.213 1.663 0.175 6 18 10
C10 -1.238 0.354 -1.826 14 18 18
O11 -0.861 1.525 -2.493 -2 -9 11
H12 2.589 -0.040 -1.464 -98 -28 -54
H13 2.818 -1.709 -0.932 -92 -13 -45
H14 3.628 -0.439 -0.234 5778 1587 2473
H15 -0.047 -0.688 3.109 2 4 -16
H16 -0.330 0.910 2.420 0 -23 -4
H17 -2.185 -0.030 -2.210 -8 -6 -3
H18 -0.486 -0.430 -1.950 1 -1 -3
H19 -0.786 2.213 -1.822 0 3 -6

COc1ccc(CC(=O)OOC(C)=O)cc1

atom x y z Fx Fy Fz
C1 3.606 -0.553 2.946 11 8 -29
O2 2.799 -1.682 2.673 -4 12 4
C3 1.657 -1.464 1.968 4 44 -8
C4 0.876 -2.591 1.714 -17 21 3
C5 -0.304 -2.468 1.001 54 -28 57
C6 -0.735 -1.226 0.533 -127 -348 -109
C7 -2.044 -1.105 -0.208 -1020 -3259 -1109
C8 -1.903 -0.249 -1.441 -62 -326 -151
O9 -1.273 -0.477 -2.425 27 55 11
O10 -2.636 0.904 -1.244 -24 -17 59
O11 -2.545 1.747 -2.397 2 -26 13
C12 -1.371 2.463 -2.374 58 16 32
C13 -1.289 3.261 -3.638 -18 36 -1
O14 -0.573 2.414 -1.489 -41 -2 -37
C15 0.054 -0.111 0.787 -70 62 -66
C16 1.247 -0.219 1.499 18 -62 41
H17 4.450 -0.920 3.521 -2 -3 -2
H18 3.967 -0.092 2.024 -11 -10 21
H19 3.062 0.190 3.532 -1 -5 2
H20 1.214 -3.550 2.078 5 -13 0
H21 -0.898 -3.351 0.805 4 31 -17
H22 -2.820 -0.687 0.432 -114 -250 -66
H23 -2.471 -2.382 -0.647 1310 4091 1360
H24 -2.277 3.503 -4.019 28 -6 4
H25 -0.718 4.163 -3.443 -13 -22 -3
H26 -0.765 2.660 -4.378 -4 -6 0
H27 -0.245 0.861 0.414 6 2 -1
H28 1.837 0.667 1.672 -3 2 -7

O=C(CCF)OC(=O)Cc1ccc(Cl)cc1

atom x y z Fx Fy Fz
O1 -1.711 -1.376 0.911 0 -2 -5
C2 -1.703 -0.748 -0.112 -9 30 24
C3 -2.238 0.640 -0.288 3 -24 -3
C4 -2.814 1.169 1.004 -8 15 -25
F5 -3.299 2.447 0.778 6 -4 0
O6 -1.215 -1.235 -1.285 16 -17 -12
C7 -0.303 -2.296 -1.270 -20 6 -31
O8 -0.395 -3.129 -2.114 1 7 20
C9 0.803 -2.204 -0.244 24 -4 -5
C10 1.333 -0.804 -0.069 1 38 27
C11 1.943 -0.149 -1.141 84 47 -210
C12 2.417 1.149 -1.011 1650 1739 -2955
C13 2.279 1.799 0.210 120 197 -132
Cl14 2.864 3.417 0.382 -9 -8 20
C15 1.681 1.169 1.292 -10 -68 -39
C16 1.209 -0.132 1.144 -5 4 2
H17 -1.420 1.274 -0.634 3 4 -2
H18 -2.990 0.631 -1.077 3 2 10
H19 -2.054 1.227 1.781 7 1 10
H20 -3.636 0.552 1.357 -12 -9 6
H21 0.414 -2.582 0.699 0 -1 5
H22 1.580 -2.884 -0.589 -3 6 -3
H23 2.047 -0.657 -2.093 -10 1 29
H24 2.981 1.756 -2.007 -1842 -1969 3273
H25 1.588 1.689 2.234 8 11 -13
H26 0.730 -0.624 1.979 2 -2 7

CC(=O)CCC(=O)OOC(C)=O

atom x y z Fx Fy Fz
C1 1.417 -3.087 1.811 -8 -11 28
C2 0.490 -1.905 1.738 0 21 2
O3 0.627 -0.928 2.440 1 -13 -2
C4 -0.636 -1.993 0.729 10 -22 -4
C5 -1.353 -0.670 0.558 -18 -1 4
C6 -0.433 0.352 -0.051 -3 -4 10
O7 0.562 0.149 -0.676 23 -3 -7
O8 -0.955 1.597 0.196 -17 15 15
O9 -0.149 2.603 -0.422 7 9 -20
C10 -0.418 2.667 -1.771 -28 -113 -137
C11 0.484 3.703 -2.368 -274 -5045 -3608
O12 -1.221 1.984 -2.327 19 18 55
H13 0.852 -4.019 1.843 12 6 -4
H14 2.059 -3.005 2.682 -5 2 -3
H15 2.029 -3.107 0.910 1 0 -18
H16 -0.230 -2.344 -0.221 -6 11 7
H17 -1.333 -2.760 1.075 1 4 -9
H18 -1.722 -0.292 1.509 2 -1 -7
H19 -2.203 -0.771 -0.117 2 3 7
H20 0.528 4.480 -1.813 303 5291 3778
H21 0.114 3.956 -3.355 4 -86 -27
H22 1.484 3.282 -2.449 -24 -80 -61

NC[C@@H]1N[C@H]1C(F)(F)F

atom x y z Fx Fy Fz
N1 2.236 -0.015 -0.035 4116 1289 982
C2 1.331 0.160 1.091 180 1 220
C3 -0.086 -0.132 0.677 -4 -20 -69
N4 -0.266 -1.262 -0.248 11 16 7
C5 -0.538 0.104 -0.706 -29 -24 29
C6 -1.952 0.516 -0.947 12 24 -17
F7 -2.377 0.136 -2.157 -6 -13 -15
F8 -2.797 -0.019 -0.051 -2 -11 13
F9 -2.088 1.844 -0.881 1 5 5
H10 3.375 0.232 0.296 -4521 -1173 -1200
H11 2.205 -0.977 -0.343 236 -113 82
H12 1.388 1.196 1.429 -4 -13 -3
H13 1.565 -0.479 1.951 -23 21 -2
H14 -0.831 -0.019 1.455 31 7 -5
H15 -1.138 -1.735 -0.042 -9 -10 -6
H16 0.160 0.491 -1.434 13 13 -20

[SiH3]CC[C@@H](Cl)[C@H]1CO1

atom x y z Fx Fy Fz
Si1 -1.625 1.298 -2.247 14 11 15
C2 -1.300 -0.152 -1.110 22 19 -60
C3 -0.119 0.079 -0.169 -377 -150 149
C4 0.147 -1.100 0.747 -3025 -1295 1365
Cl5 0.774 -2.498 -0.195 -142 121 135
C6 1.133 -0.847 1.856 -315 -141 147
C7 2.161 0.187 1.787 -37 66 -44
O8 0.972 0.379 2.567 34 -52 -32
H9 -1.965 2.497 -1.452 0 2 -6
H10 -0.415 1.595 -3.040 -1 0 -7
H11 -2.741 0.998 -3.165 -10 2 -6
H12 -1.121 -1.041 -1.720 4 5 12
H13 -2.206 -0.351 -0.530 30 -2 23
H14 -0.308 0.944 0.472 5 -4 11
H15 0.783 0.289 -0.748 46 -63 13
H16 -1.069 -1.553 1.314 3727 1483 -1691
H17 1.321 -1.707 2.490 1 6 -22
H18 2.234 0.817 0.911 7 7 -2
H19 3.067 0.064 2.364 15 -14 1